Molecules heated until they break, 1.5 ps at each temperature, calculated:

| SMILES | first breaks at (K) | bonds broken | pieces |
| --- | --- | --- | --- |
| O=C(F)/C=C/OC(=O)C12CC3(S)CC(OO/N=N/C(=O)OS)(CC(SSO)(C3)C1)C2 | 1800 | O–O | C14H16FO5S3 and CHN2O3S |
| PONC12CC(C3COCCOC(C45CC(NOP)(C4)C5)CO3)(C1)C2 | 3200 | C–C, C–H, C–O, 2 N–O and P–H | C16H25N2O4P, PHO and 2 H |
| BNC(=O)C(F)OC | 4000 | C–C, C–O and N–H | CH2BNO, CHFO, CH3 and H |
| O=C(O)C(=O)SS[SiH2][SiH](NC(F)(F)OO)c1ccc(C2CC2)cc1 | 3200 | C–O | C12H14F2NO3S2Si2 and HO2 |
| ClCC1CC12CC2CCl | 3200 | 2 C–C, C–Cl and C–H | C7H9Cl, Cl and H |
| O=C(C#CC1CCCC(C2CC2)C1)NS | 4000 | 4 C–C, 2 C–H and C–N | C8H10, C3H5, H2NS and CO |
| CC(C)(C)C(=O)C12CC(OC(=O)c3cccc4cccc(C=C[SiH2]C#N)c34)(C1)C2 | 3200 | C–C and C–O | C14H10NO2Si and C10H15O |
| N#C[SiH2][SiH]1O[SiH](N)O[Si](O)(BNO)O1 | 4000 | B–Si, N–O, O–Si, Si–H and Si–Si | BSi3H6N2O4, CH2NSi, HO and H |
| CC(C)(NO)C(C)(C)C12c3ccccc3C(c3ccc(PC4CCCCC4)cc3)(c3cc(SC#N)ccc31)c1cc(C34CC5CC(CC(C5)C3)C4)ccc12 | 2500 | C–C and N–O | C46H47NPS, C3H7N and HO |
| O=CNC(=O)C1COCCOC(C(=O)NC=O)CO1 | 4000 | C=O, 2 C–C, C–H, 2 C–N, C–O and N–H | C6H10O3, CHNO, CHN, CHO, HO and CO |
| CC(C)(OO[SiH2]C=O)C1CCCC(N=NP)C1 | 1800 | C–N and N–P | C10H19O3Si, H2P and N2 |
| O=C(O)/N=N/BC=CNC=CPS | 2500 | B–N and C–N | C4H8BNPS, CHO2 and N2 |
| BC(F)(F)NCc1cc(C(=O)C(=O)O)c2ccc3c(O)c(C(=O)ONNS)cc4ccc1c2c43 | 1000 | N–H and N–O | C21H14BF2NO6 and H2N2S |
| O=C(PC1CCCCC1)C1COC(C(=O)PC2CCCCC2)COC(C(=O)PC2CCCCC2)CO1 | 3200 | 2 C–C, C–H, 3 C–O and 2 C–P | C9H15OP, C8H13OP, C6H11, C2H3O2, CHOP and CH2O |
| BNC12C3(C#CNN[SiH2]S)C4C5(c6ccccc6)C3C1(C(F)(F)C(=O)O)C5(N)C42CN | 3200 | B–N, 4 C–C, C–F and N–N | C19H16FN4O2, SiH4NS and BH2F |
| O=C[SiH](C12CC3CC(CC(C3)C1)C2)[Si](F)(C(=O)OC#CC1CCCCC1)C1CCCCC1 | 2500 | C–O and C–Si | C17H28FOSi2, C8H11O and CO |
| CC(C)(NOO)[SiH](C(C)(C)NOO)C(C)(C)NOO | 1800 | 3 O–O | C9H22N3O3Si and 3 HO |
| CC(C)(/C=C/O)OOC12CC(OOC(C)(C)/C=C/O)(C1)C2 | 2500 | 3 C–C and 2 O–O | C5H6O2, C4H6O2, C3H6O, C2H3O and CH3 |
| O=CCc1cc2cc(C34CC(c5ccc(S)cc5)(C3)C4)ccc2cc1N=NC#Cc1ccccc1 | 3200 | 2 C–C, C–H and 2 C–N | C23H19OS, C8H5 and N2 (nitrogen) |
| O=C(O)/N=N/C[PH]1=N[PH](C/N=N/C(=O)O)=N[PH](C/N=N/C(=O)O)=N1 | 2500 | 2 C–N | C5H11N7O4P3, CHO2 and N2 (nitrogen) |

* * *

SMILES,first breaks at (K),bonds broken,pieces
O=S(=O)(OOC1CC1)c1ccc(P)cc1,1000,"2 C–C, C–H and O–O","C6H7O3PS, C2H4 and CO"
C=CCN=Nc1ccc2ccc3cc(NNC(=O)N[SiH2]C45CC6CC(CC(C6)C4)C5)cc4ccc1c2c34,3200,3 C–N and N–N,"C26H27N2Si, C3H5, CHNO and N2"
CC(C)(C)CBC1CCC1BCC(C)(C)C,3200,"B–H, 2 C–C and C–H",C10H21B2 and C4H9
CC(C)(Cc1ccccc1)OC12C3(COC=O)C4(C(=O)NC#C[N+](=O)[O-])C5(S)C(C/C=C/CS)(C14SSC(=O)NC(=O)N[N+](=O)[O-])C2(C(=O)NC=O)C53C(=O)OPC(=O)NCl,2500,"3 C–C, 2 C–N, C–O and C–S","C21H16ClN4O11PS4, C10H13, HN2O2, CHNO and CO (carbon monoxide)"

* * *

| SMILES | first breaks at (K) | bonds broken | pieces |
| --- | --- | --- | --- |
| BOC(=O)[PH]1=N[PH2]=N[PH](C(=O)OB)=N1 | 3200 | B–H, B–O, C=O and C–P | CH6BN3O2P3, BHO, CO and H |
| COC1CC12CC2C#CC#CPNO | 4000 | 3 C–C, 3 C–H, C–O, N–P and P–H | C4H4, C5H2P, CH2O, H2NO and 2 H |
| P[Si]1(P)O[Si](P)(P)O[Si](P)(P)O1 | 3200 | P–Si | P5Si3H10O3 and H2P |
| O=C(CSC(=O)NS)OPC(=O)O | 3200 | C–H, C–P, C–S, N–H, N–S and O–H | C2H3O2PS, CHNO, H2S and CO2 |
| C=C[SiH2][SiH2]C=C | 2500 | Si–H and Si–Si | C2H6Si and C2H4Si |
| O=Cc1ccc(C2COCCOC(c3ccccc3)CO2)cc1 | 4000 | C–C and 3 C–O | C9H8O2, C7H6O, C2H4 (ethylene) and CH2O |
| CC(C)(C)C(=O)C#Cc1ccc(O/N=N/C2CC2)c(O[SiH3])c1F | 1800 | C–N and N–O | C13H14FO3Si, C3H5 and N2 (nitrogen) |
| [SiH3]SSC1CCC1C1CCCCC1 | 3200 | C–H, C–S and Si–H | C10H17 and SiH3S2 |